Isomers of C4H7NO2 (calculated, isolated molecules, 298.15 K, machine-learned potential, ±1.4 kJ/mol)

isomer,enthalpy above the lowest of these (kJ/mol)
OCC1=NOCC1,17
O=CN1CCCO1,0